**Calculated proton affinities (isolated molecules, 298.15 K, ±0.6 kcal/mol)**

C#CC(O)C(=O)Cc1ccc(F)cc1

ion formed: atom | proton affinity (kcal/mol)
- C#CC(O)C(=[OH+])Cc1ccc(F)cc1: O | 198.9

COc1ccc(NCC(=O)O)cc1

- COc1ccc([NH2+]CC(=O)O)cc1: N | 220.6
- C[OH+]c1ccc(NCC(=O)O)cc1: O | 194.7

O=C(O)CC(c1ccccc1)c1ccco1

- OC(=[OH+])CC(c1ccccc1)c1ccco1: O | 205.9
- O=C([OH2+])CC(c1ccccc1)c1ccco1: O | 187.4